# Calculated bond strengths (gas phase, 298.15 K, machine-learned potential, ±2 kJ/mol)

## CC(=O)Nc1ccnc(C(F)(F)F)n1

bond: radicals formed | bond dissociation enthalpy (kJ/mol)
C-C: [CH3] + O=[C]Nc1ccnc(C(F)(F)F)n1 | 377.2
C-N: C[C]=O + [NH]c1ccnc(C(F)(F)F)n1 | 385.4
C-H: [CH2]C(=O)Nc1ccnc(C(F)(F)F)n1 + [H] | 410.1
C-C: CC(=O)Nc1ccn[c]n1 + F[C](F)F | 433.7
C-H: CC(=O)Nc1c[c]nc(C(F)(F)F)n1 + [H] | 455.1
N-H: CC(=O)[N]c1ccnc(C(F)(F)F)n1 + [H] | 461.0
C-N: CC([NH])=O + FC(F)(F)c1n[c]ccn1 | 474.0
C-H: CC(=O)Nc1[c]cnc(C(F)(F)F)n1 + [H] | 483.8
C-F: CC(=O)Nc1ccnc([C](F)F)n1 + [F] | 495.0

## CC(=O)Nc1ccnc(C(N)=O)n1

C-C: [CH3] + NC(=O)c1nccc(N[C]=O)n1 | 376.0
C-N: C[C]=O + [NH]c1ccnc(C(N)=O)n1 | 387.8
C-C: CC(=O)Nc1ccn[c]n1 + N[C]=O | 407.4
C-H: [CH2]C(=O)Nc1ccnc(C(N)=O)n1 + [H] | 410.0
C-N: CC(=O)Nc1ccnc([C]=O)n1 + [NH2] | 431.0
C-H: CC(=O)Nc1c[c]nc(C(N)=O)n1 + [H] | 453.4
N-H: CC(=O)[N]c1ccnc(C(N)=O)n1 + [H] | 461.3
C-N: CC([NH])=O + NC(=O)c1n[c]ccn1 | 472.8
C-H: CC(=O)Nc1[c]cnc(C(N)=O)n1 + [H] | 483.4
N-H: CC(=O)Nc1ccnc(C([NH])=O)n1 + [H] | 483.6

## CC(=O)Nc1ccnc(Cl)n1

C-C: [CH3] + O=[C]Nc1ccnc(Cl)n1 | 375.8
C-N: C[C]=O + [NH]c1ccnc(Cl)n1 | 383.9
C-Cl: CC(=O)Nc1ccn[c]n1 + [Cl] | 391.6
C-H: [CH2]C(=O)Nc1ccnc(Cl)n1 + [H] | 409.9
N-H: CC(=O)[N]c1ccnc(Cl)n1 + [H] | 449.1
C-H: CC(=O)Nc1c[c]nc(Cl)n1 + [H] | 453.7
C-N: CC([NH])=O + Clc1n[c]ccn1 | 472.1
C-H: CC(=O)Nc1[c]cnc(Cl)n1 + [H] | 485.5

## CC(=O)Nc1nccc(-c2ccccc2)n1

C-C: [CH3] + O=[C]Nc1nccc(-c2ccccc2)n1 | 369.7
C-N: C[C]=O + [NH]c1nccc(-c2ccccc2)n1 | 385.7
C-H: [CH2]C(=O)Nc1nccc(-c2ccccc2)n1 + [H] | 410.2
N-H: CC(=O)[N]c1nccc(-c2ccccc2)n1 + [H] | 445.7
C-H: CC(=O)Nc1n[c]cc(-c2ccccc2)n1 + [H] | 448.6
C-H: CC(=O)Nc1nccc(-c2[c]cccc2)n1 + [H] | 467.1
C-N: CC([NH])=O + [c]1nccc(-c2ccccc2)n1 | 471.6
C-H: CC(=O)Nc1nccc(-c2c[c]ccc2)n1 + [H] | 472.5
C-H: CC(=O)Nc1nccc(-c2cc[c]cc2)n1 + [H] | 472.8
C-H: CC(=O)Nc1nc[c]c(-c2ccccc2)n1 + [H] | 478.6
C-C: CC(=O)Nc1n[c]ccn1 + [c]1ccccc1 | 480.4

## CC(=O)Nc1nccc(Br)n1

C-Br: CC(=O)Nc1n[c]ccn1 + [Br] | 322.4
C-C: [CH3] + O=[C]Nc1nccc(Br)n1 | 373.2
C-N: C[C]=O + [NH]c1nccc(Br)n1 | 386.7
C-H: [CH2]C(=O)Nc1nccc(Br)n1 + [H] | 410.2
C-H: CC(=O)Nc1n[c]cc(Br)n1 + [H] | 449.7
N-H: CC(=O)[N]c1nccc(Br)n1 + [H] | 450.3
C-N: CC([NH])=O + Brc1ccn[c]n1 | 475.2
C-H: CC(=O)Nc1nc[c]c(Br)n1 + [H] | 489.9

## CC(=O)Nc1nccc(C(N)=O)n1

C-C: [CH3] + NC(=O)c1ccnc(N[C]=O)n1 | 367.8
C-N: C[C]=O + [NH]c1nccc(C(N)=O)n1 | 379.9
C-H: [CH2]C(=O)Nc1nccc(C(N)=O)n1 + [H] | 410.0
C-C: CC(=O)Nc1n[c]ccn1 + N[C]=O | 410.1
C-N: CC(=O)Nc1nccc([C]=O)n1 + [NH2] | 441.6
N-H: CC(=O)[N]c1nccc(C(N)=O)n1 + [H] | 443.7
C-H: CC(=O)Nc1n[c]cc(C(N)=O)n1 + [H] | 450.3
C-N: CC([NH])=O + NC(=O)c1ccn[c]n1 | 470.5
N-H: CC(=O)Nc1nccc(C([NH])=O)n1 + [H] | 488.7
C-H: CC(=O)Nc1nc[c]c(C(N)=O)n1 + [H] | 494.8

## CC(=O)Nc1nccc(Cl)n1

C-C: [CH3] + O=[C]Nc1nccc(Cl)n1 | 372.9
C-N: C[C]=O + [NH]c1nccc(Cl)n1 | 386.7
C-Cl: CC(=O)Nc1n[c]ccn1 + [Cl] | 386.9
C-H: [CH2]C(=O)Nc1nccc(Cl)n1 + [H] | 410.1
N-H: CC(=O)[N]c1nccc(Cl)n1 + [H] | 450.4
C-H: CC(=O)Nc1n[c]cc(Cl)n1 + [H] | 450.7
C-N: CC([NH])=O + Clc1ccn[c]n1 | 474.8
C-H: CC(=O)Nc1nc[c]c(Cl)n1 + [H] | 490.8

## CC(=O)Nc1nccc([N+](=O)[O-])n1

C-N: CC(=O)Nc1n[c]ccn1 + O=[N+][O-] | 268.6
C-C: [CH3] + O=[C]Nc1nccc([N+](=O)[O-])n1 | 376.4
C-N: C[C]=O + [NH]c1nccc([N+](=O)[O-])n1 | 390.5
C-H: [CH2]C(=O)Nc1nccc([N+](=O)[O-])n1 + [H] | 409.4
C-H: CC(=O)Nc1n[c]cc([N+](=O)[O-])n1 + [H] | 453.1
N-H: CC(=O)[N]c1nccc([N+](=O)[O-])n1 + [H] | 455.6
C-N: CC([NH])=O + O=[N+]([O-])c1ccn[c]n1 | 480.3
C-H: CC(=O)Nc1nc[c]c([N+](=O)[O-])n1 + [H] | 494.8